Calculated reaction thermochemistry (gas phase, 298.15 K, machine-learned potential, ±3 kJ/mol)

| reaction | type | heat of reaction (kJ/mol) |
| --- | --- | --- |
| ON1CCN(S)CC1Cl + Cl (hydrogen chloride) → ON1CCN(S)CC1 + ClCl (chlorine) | reverse of the chlorination of a saturated carbon | 135.1 |
| ON1CCN(S)C(Cl)C1 + Cl (hydrogen chloride) → ON1CCN(S)CC1 + ClCl (chlorine) | reverse of the chlorination of a saturated carbon | 137.9 |